Bond dissociation enthalpies of COC(Oc1ccccc1)c1cnc(SC)cn1 (computed, gas phase, 298.15 K, ±3 kJ/mol)

bond: radicals formed; bond dissociation enthalpy (kJ/mol)
C-O: [CH3] + CSc1cnc(C([O])Oc2ccccc2)cn1; 355.1
C-O: C[O] + CSc1cnc([CH]Oc2ccccc2)cn1; 317.1
C-O: CO[CH]c1cnc(SC)cn1 + [O]c1ccccc1; 232.2
C-O: COC([O])c1cnc(SC)cn1 + [c]1ccccc1; 423.1
C-C: CO[CH]Oc1ccccc1 + CSc1cn[c]cn1; 409.8
C-S: COC(Oc1ccccc1)c1cn[c]cn1 + C[S]; 355.1
C-S: COC(Oc1ccccc1)c1cnc([S])cn1 + [CH3]; 308.4
C-H: [CH2]OC(Oc1ccccc1)c1cnc(SC)cn1 + [H]; 409.8
C-H: CO[C](Oc1ccccc1)c1cnc(SC)cn1 + [H]; 362.0
C-H: COC(Oc1[c]cccc1)c1cnc(SC)cn1 + [H]; 471.9
C-H: COC(Oc1c[c]ccc1)c1cnc(SC)cn1 + [H]; 470.9
C-H: COC(Oc1cc[c]cc1)c1cnc(SC)cn1 + [H]; 475.4
C-H: COC(Oc1ccccc1)c1[c]nc(SC)cn1 + [H]; 456.2
C-H: [CH2]Sc1cnc(C(OC)Oc2ccccc2)cn1 + [H]; 397.4
C-H: COC(Oc1ccccc1)c1cnc(SC)[c]n1 + [H]; 448.2